Calculated positions (Å), a relaxed molecule. Atoms in the order of the SMILES, hydrogens last

atom x y z
C1 -0.194 -2.792 4.504
C2 -0.275 -2.360 3.382
C3 -0.326 -1.794 2.036
C4 0.909 -0.948 1.768
N5 0.999 0.268 2.574
C6 0.826 1.149 1.545
O7 0.740 2.347 1.489
C8 0.830 -0.024 0.526
O9 -0.313 -0.248 -0.248
C10 -0.387 0.424 -1.446
C11 0.273 1.622 -1.686
C12 0.132 2.229 -2.933
C13 -0.661 1.657 -3.918
C14 -1.328 0.463 -3.653
C15 -1.192 -0.159 -2.421
H16 -0.143 -3.192 5.487
H17 -0.382 -2.592 1.296
H18 -1.219 -1.181 1.921
H19 1.809 -1.560 1.816
H20 1.090 0.403 3.567
H21 1.732 -0.034 -0.090
H22 0.846 2.102 -0.906
H23 0.642 3.163 -3.121
H24 -0.766 2.137 -4.879
H25 -1.952 0.011 -4.412
H26 -1.694 -1.089 -2.199

Bonds of each atom but hydrogen, with their lengths:
C1: C2 1.205, H16 1.062
C2: C1 1.205, C3 1.461
C3: C2 1.461, C4 1.521, H17 1.090, H18 1.089
C4: C3 1.521, N5 1.462, C8 1.550, H19 1.089
N5: C4 1.462, C6 1.366, H20 1.006
C6: N5 1.366, O7 1.202, C8 1.554
O7: C6 1.202
C8: C4 1.550, C6 1.554, O9 1.398, H21 1.092
O9: C8 1.398, C10 1.376
C10: O9 1.376, C11 1.389, C15 1.392
C11: C10 1.389, C12 1.394, H22 1.080
C12: C11 1.394, C13 1.388, H23 1.081
C13: C12 1.388, C14 1.393, H24 1.079
C14: C13 1.393, C15 1.387, H25 1.082
C15: C10 1.392, C14 1.387, H26 1.080

Double bond: C6=O7
Triple bond: C1#C2
Aromatic bonds: C10:C11, C10:C15, C11:C12, C12:C13, C13:C14, C14:C15

SMILES: C#CC[C@@H]1NC(=O)[C@@H]1Oc1ccccc1